**Conformers (calculated, gas phase, atoms numbered as in the SMILES, hydrogens last, machine-learned potential, ±0.4 kJ/mol)**

**C#CCC1=C[C@H]1c1ccc(OC)cc1**

conformer,shape,relative energy (kJ/mol)
1,C2-C3-C4-C5 0°; C5-C6-C7-C8 27°; C9-C10-O11-C12 1°,0.0
2,C2-C3-C4-C5 127°; C5-C6-C7-C8 22°; C9-C10-O11-C12 180°,2.6
3,C2-C3-C4-C5 130°; C5-C6-C7-C8 24°; C9-C10-O11-C12 1°,3.0
4,C2-C3-C4-C5 -124°; C5-C6-C7-C8 29°; C9-C10-O11-C12 -180°,3.4
5,C2-C3-C4-C5 -127°; C5-C6-C7-C8 30°; C9-C10-O11-C12 -1°,3.9

**C#CC[C@H]1C=C1C#CC**

conformer,shape,relative energy (kJ/mol)
1,C2-C3-C4-C5 87°,0.0
2,C2-C3-C4-C5 87°,0.0
3,C2-C3-C4-C5 -152°,0.9
4,C2-C3-C4-C5 -151°,1.0

**C#CC[C@H]1C=C1C(C)(C)C**

conformer,shape,relative energy (kJ/mol)
1,C2-C3-C4-C5 -152°; C5-C6-C7-C8 -125°,0.0
2,C2-C3-C4-C5 -150°; C5-C6-C7-C8 -8°,0.0
3,C2-C3-C4-C5 -28°; C5-C6-C7-C8 2°,2.4
4,C2-C3-C4-C5 88°; C5-C6-C7-C8 -121°,3.4

**C#CC[C@H]1C=C1C(C)=O**

conformer,shape,relative energy (kJ/mol)
1,C2-C3-C4-C5 87°; C5-C6-C7-C8 2°,0.0
2,C2-C3-C4-C5 -148°; C5-C6-C7-C8 177°,1.3
3,C2-C3-C4-C5 87°; C5-C6-C7-C8 -3°,2.4
4,C2-C3-C4-C5 88°; C5-C6-C7-C8 176°,4.4
5,C2-C3-C4-C5 -155°; C5-C6-C7-C8 -1°,7.0